## Vibrations, calculated (gas phase, harmonic)

### C#Cc1cncnc1Nc1ccnc2cccnc12, C14H9N5

Frequencies (harmonic, cm-1): 28, 46, 76, 115, 135, 147, 178, 207, 215, 281, 296, 356, 436, 447, 478, 497, 504, 516, 542, 559, 596, 605, 613, 624, 662, 664, 680, 744, 770, 797, 808, 813, 836, 842, 882, 884, 942, 955, 968, 994, 1006, 1010, 1045, 1075, 1115, 1136, 1154, 1189, 1232, 1244, 1256, 1293, 1306, 1357, 1371, 1402, 1411, 1425, 1434, 1462, 1503, 1530, 1564, 1610, 1614, 1638, 1642, 1659, 2164, 3165, 3172, 3186, 3189, 3200, 3215, 3266, 3458, 3491
Zero-point energy: 544 kJ/mol
Entropy at 298.15 K (vibrations below 60 cm^-1 counted as 60): 499.0 J/(mol K)
Rotational constants (GHz): 0.776, 0.254, 0.191

### C#CCc1cc(OC)[nH]n1, C7H8N2O

Frequencies (harmonic, cm-1): 32, 89, 98, 175, 203, 232, 319, 333, 349, 436, 470, 515, 629, 642, 655, 683, 691, 757, 784, 944, 962, 998, 1035, 1091, 1148, 1175, 1188, 1226, 1234, 1324, 1333, 1448, 1471, 1474, 1501, 1502, 1519, 1552, 1633, 2178, 3036, 3045, 3100, 3108, 3171, 3282, 3464, 3691
Zero-point energy: 370 kJ/mol
Entropy at 298.15 K (vibrations below 60 cm^-1 counted as 60): 408.0 J/(mol K)
Rotational constants (GHz): 2.526, 0.823, 0.641